Computed reaction energies (gas phase, 298.15 K, ±0.6 kcal/mol)

reaction: type; ΔH (kcal/mol); ΔG (kcal/mol)
CC(=O)OC(=O)C(N)Cl + hydrogen chloride (Cl) = CC(=O)OC(=O)CN + chlorine (ClCl): reverse of the chlorination of a saturated carbon; 30.4; 29.3
NCC(=O)OC(=O)CCl + hydrogen chloride (Cl) = CC(=O)OC(=O)CN + chlorine (ClCl): reverse of the chlorination of a saturated carbon; 23.7; 22.7
ethane (CC) + NCC(=O)OC=O = CC(=O)OC(=O)CN + methane (C): reverse of the exchange of groups with methane; -7.6; -6.7
acetic acid (CC(=O)O) + glycine (NCC(=O)O) = CC(=O)OC(=O)CN + water (O): reverse of the hydrolysis of the C(=O)-O bond; 10.8; 12.1
acetic anhydride (CC(=O)OC(C)=O) + methylamine (CN) = CC(=O)OC(=O)CN + methane (C): reverse of the exchange of groups with methane; -4.3; -2.3
ethane (CC) + O=COC(=O)CS = CC(=O)OC(=O)CS + methane (C): reverse of the exchange of groups with methane; -8.9; -7.7
acetic acid (CC(=O)O) + O=C(O)CS = CC(=O)OC(=O)CS + water (O): reverse of the hydrolysis of the C(=O)-O bond; 9.5; 11.2
CC(=O)OC=O + CCS = CC(=O)OC(=O)CS + methane (C): reverse of the exchange of groups with methane; -5.5; -2.9
O=C(CS)OC(=O)CCl + hydrogen chloride (Cl) = CC(=O)OC(=O)CS + chlorine (ClCl): reverse of the chlorination of a saturated carbon; 22.1; 21.5
CC(=O)OC(=O)C(S)Cl + hydrogen chloride (Cl) = CC(=O)OC(=O)CS + chlorine (ClCl): reverse of the chlorination of a saturated carbon; 23.6; 22.9
CC(=O)OC(=O)C(C)Cl + hydrogen chloride (Cl) = CCC(=O)OC(C)=O + chlorine (ClCl): reverse of the chlorination of a saturated carbon; 26.7; 25.8
ethane (CC) + acetic anhydride (CC(=O)OC(C)=O) = CCC(=O)OC(C)=O + methane (C): reverse of the exchange of groups with methane; -2.9; -1.8
acetic acid (CC(=O)O) + propionic acid (CCC(=O)O) = CCC(=O)OC(C)=O + water (O): reverse of the hydrolysis of the C(=O)-O bond; 10.7; 12.1
CC(=O)OC(=O)CCCl + hydrogen chloride (Cl) = CCC(=O)OC(C)=O + chlorine (ClCl): reverse of the chlorination of a saturated carbon; 27.4; 26.5
ethane (CC) + CCC(=O)OC=O = CCC(=O)OC(C)=O + methane (C): reverse of the exchange of groups with methane; -7.3; -6.3